Computed effects of one substituent (gas phase, 298.15 K, ±3 kJ/mol)

Bond dissociation enthalpy

substituent,molecule,product,bond dissociation enthalpy (kJ/mol)
dimethylamino,CN(C)c1ccc(CN)s1,CN(C)c1c[c]c(CN)s1 + [H],480
cyclopropyl,NCc1ccc(C2CC2)s1,NCc1[c]cc(C2CC2)s1 + [H],481
methoxy,COc1ccc(CN)s1,COc1c[c]c(CN)s1 + [H],480
mercapto,NCc1ccc(S)s1,NCc1[c]cc(S)s1 + [H],481
benzyl,NCc1ccc(Cc2ccccc2)s1,NCc1[c]cc(Cc2ccccc2)s1 + [H],481
ethyl,CCc1ccc(CN)s1,CCc1c[c]c(CN)s1 + [H],481
amino,NCc1ccc(N)s1,NCc1[c]cc(N)s1 + [H],480
vinyl,C=Cc1ccc(CN)s1,C=Cc1c[c]c(CN)s1 + [H],482
carboxy,NCc1ccc(C(=O)O)s1,NCc1[c]cc(C(=O)O)s1 + [H],484
hydroxymethyl,NCc1ccc(CO)s1,NCc1[c]cc(CO)s1 + [H],482
methylthio,CSc1ccc(CN)s1,CSc1c[c]c(CN)s1 + [H],481
formyl,NCc1ccc(C=O)s1,NCc1[c]cc(C=O)s1 + [H],484

Condensation of the acid with methylamine with CN

substituent,molecule,product,reaction enthalpy (kJ/mol)
carbamoyl,NC(=O)C(Nc1cccs1)C(=O)O,CNC(=O)C(Nc1cccs1)C(N)=O + O,-45
dihydroxyboryl,O=C(O)C(Nc1cccs1)B(O)O,CNC(=O)C(Nc1cccs1)B(O)O + O,-60
carboxy,O=C(O)C(Nc1cccs1)C(=O)O,CNC(=O)C(Nc1cccs1)C(=O)O + O,-54
methylthio,CSC(Nc1cccs1)C(=O)O,CNC(=O)C(Nc1cccs1)SC + O,-44
H,O=C(O)CNc1cccs1,CNC(=O)CNc1cccs1 + O,-36
cyano,N#CC(Nc1cccs1)C(=O)O,CNC(=O)C(C#N)Nc1cccs1 + O,-48

Oxime formation with NO

substituent,molecule,product,reaction enthalpy (kJ/mol)
methylsulfonyl,CS(=O)(=O)c1cccc(C(=O)CCN)c1,CS(=O)(=O)c1cccc(C(CCN)=NO)c1 + O,-38
ethyl,CCc1cccc(C(=O)CCN)c1,CCc1cccc(C(CCN)=NO)c1 + O,-37
H,NCCC(=O)c1ccccc1,NCCC(=NO)c1ccccc1 + O,-37
methoxy,COc1cccc(C(=O)CCN)c1,COc1cccc(C(CCN)=NO)c1 + O,-34
dimethylamino,CN(C)c1cccc(C(=O)CCN)c1,CN(C)c1cccc(C(CCN)=NO)c1 + O,-34
methoxycarbonyl,COC(=O)c1cccc(C(=O)CCN)c1,COC(=O)c1cccc(C(CCN)=NO)c1 + O,-37
chloro,NCCC(=O)c1cccc(Cl)c1,NCCC(=NO)c1cccc(Cl)c1 + O,-39
carboxy,NCCC(=O)c1cccc(C(=O)O)c1,NCCC(=NO)c1cccc(C(=O)O)c1 + O,-36
isopropyl,CC(C)c1cccc(C(=O)CCN)c1,CC(C)c1cccc(C(CCN)=NO)c1 + O,-34
amino,NCCC(=O)c1cccc(N)c1,NCCC(=NO)c1cccc(N)c1 + O,-35
benzyl,NCCC(=O)c1cccc(Cc2ccccc2)c1,NCCC(=NO)c1cccc(Cc2ccccc2)c1 + O,-39
hydroxy,NCCC(=O)c1cccc(O)c1,NCCC(=NO)c1cccc(O)c1 + O,-35